## Interaction energies (calculated, isolated molecules, molecules kept rigid in the shapes that they have in contact, zero with the same shapes far apart, from a machine-learned potential, ±0.1 kcal/mol)

### COC(=O)CBr and methane (C), C···C

distance (Å): interaction energy (kcal/mol)
2.98: -0.5
3.18: -1.5
3.38: -1.8
3.58: -1.6
3.78: -1.4
4.08: -1.0
4.38: -0.7
4.88: -0.4
5.38: -0.2
6.38: -0.1
7.38: 0.0
9.38: 0.0

### urea (NC(N)=O) and indole (c1ccc2[nH]ccc2c1), O···H

1.52: -4.9
1.72: -9.6
1.92: -10.7
2.12: -10.1
2.32: -8.9
2.62: -7.0
2.92: -5.3
3.42: -3.4
3.92: -2.2
4.92: -1.1
5.92: -0.6
7.92: -0.2

### CS/C=N/N and fluoroform (FC(F)F), N···C

2.84: -2.2
3.04: -4.6
3.24: -5.1
3.44: -4.8
3.64: -4.3
3.94: -3.3
4.24: -2.5
4.74: -1.6
5.24: -1.0
6.24: -0.5
7.24: -0.3
9.24: -0.1